Relaxed molecules: computed positions (Å); atoms in the order of the SMILES, hydrogens last

31
C10H17O3P
C 0.660 3.357 2.997
C 0.113 2.401 2.505
C -0.553 1.261 1.877
C -1.946 1.647 1.366
C -2.634 0.459 0.706
C -1.792 -0.111 -0.429
C -0.397 -0.494 0.077
P 0.571 -1.247 -1.232
O -0.072 -2.373 -1.913
O 1.982 -1.618 -0.594
C 2.190 -2.952 -0.115
O 0.939 0.001 -2.125
C 1.607 -0.229 -3.373
C 0.304 0.695 0.736
H 1.142 4.194 3.437
H -0.672 0.480 2.635
H -2.543 2.032 2.193
H -1.835 2.460 0.645
H -2.808 -0.321 1.453
H -3.612 0.760 0.330
H -1.685 0.641 -1.216
H -2.274 -0.980 -0.876
H -0.510 -1.294 0.820
H 1.836 -3.674 -0.845
H 3.258 -3.061 0.044
H 1.667 -3.100 0.830
H 2.623 -0.575 -3.191
H 1.630 0.724 -3.890
H 1.061 -0.964 -3.960
H 1.283 0.404 1.117
H 0.466 1.480 -0.005

Bonds of each atom but hydrogen, with their lengths:
C1: C2 1.206, H15 1.061
C2: C1 1.206, C3 1.462
C3: C2 1.462, C4 1.533, C14 1.535, H16 1.095
C4: C3 1.533, C5 1.523, H17 1.090, H18 1.092
C5: C4 1.523, C6 1.524, H19 1.094, H20 1.090
C6: C5 1.524, C7 1.533, H21 1.094, H22 1.090
C7: C6 1.533, P8 1.794, C14 1.530, H23 1.098
P8: C7 1.794, O9 1.465, O10 1.592, O12 1.578
O9: P8 1.465
O10: P8 1.592, C11 1.433
C11: O10 1.433, H24 1.086, H25 1.085, H26 1.090
O12: P8 1.578, C13 1.434
C13: O12 1.434, H27 1.089, H28 1.084, H29 1.088
C14: C3 1.535, C7 1.530, H30 1.090, H31 1.092

Double bond: P8=O9
Triple bond: C1#C2

SMILES: C#C[C@H]1CCC[C@@H](P(=O)(OC)OC)C1

---

26
C10H15P
C 0.191 0.638 -4.858
C -0.588 0.415 -3.643
C -1.231 0.235 -2.634
C -2.005 0.012 -1.459
C -1.604 0.342 -0.220
C -0.321 0.986 0.091
C -0.196 1.859 1.310
C 0.507 0.529 1.287
P -0.090 -0.820 2.348
C 1.152 -0.682 3.695
C 0.620 -2.241 1.427
H -0.196 0.037 -5.679
H 1.235 0.369 -4.702
H 0.151 1.683 -5.155
H -2.973 -0.455 -1.593
H -2.264 0.125 0.611
H 0.257 1.279 -0.774
H 0.401 2.754 1.231
H -1.071 1.942 1.940
H 1.579 0.561 1.123
H 1.043 -1.527 4.374
H 0.973 0.231 4.261
H 2.171 -0.667 3.308
H 0.488 -3.155 2.004
H 1.682 -2.100 1.221
H 0.087 -2.353 0.483

Bonds of each atom but hydrogen, with their lengths:
C1: C2 1.460, H12 1.089, H13 1.089, H14 1.087
C2: C1 1.460, C3 1.210
C3: C2 1.210, C4 1.425
C4: C3 1.425, C5 1.343, H15 1.083
C5: C4 1.343, C6 1.469, H16 1.083
C6: C5 1.469, C7 1.505, C8 1.525, H17 1.081
C7: C6 1.505, C8 1.505, H18 1.079, H19 1.081
C8: C6 1.525, C7 1.505, P9 1.817, H20 1.085
P9: C8 1.817, C10 1.837, C11 1.836
C10: P9 1.837, H21 1.089, H22 1.089, H23 1.090
C11: P9 1.836, H24 1.089, H25 1.091, H26 1.090

Double bond: C4=C5
Triple bond: C2#C3

SMILES: CC#C/C=C\[C@H]1C[C@H]1P(C)C

---

17
C5H9ClO2
C -2.385 -0.504 0.006
C -0.924 -0.790 0.194
O -0.491 -1.432 1.123
C 0.016 -0.215 -0.869
Cl -0.115 -1.347 -2.261
C 1.453 -0.098 -0.411
C 1.650 1.127 0.472
O 0.686 1.230 1.505
H -2.557 0.543 0.264
H -2.975 -1.138 0.657
H -2.674 -0.644 -1.034
H -0.371 0.738 -1.227
H 1.722 -1.009 0.123
H 2.103 -0.013 -1.281
H 2.664 1.123 0.878
H 1.534 2.034 -0.120
H 0.665 0.394 1.979

Bonds of each atom but hydrogen, with their lengths:
C1: C2 1.501, H9 1.092, H10 1.083, H11 1.088
C2: C1 1.501, O3 1.209, C4 1.531
O3: C2 1.209
C4: C2 1.531, Cl5 1.799, C6 1.513, H12 1.089
Cl5: C4 1.799
C6: C4 1.513, C7 1.523, H13 1.090, H14 1.089
C7: C6 1.523, O8 1.417, H15 1.092, H16 1.089
O8: C7 1.417, H17 0.961

Double bond: C2=O3

SMILES: CC(=O)[C@H](Cl)CCO

---

26
C6H13BO5S
C -0.188 2.617 1.338
C 0.191 1.414 0.503
C 0.045 1.667 -0.985
S 0.213 0.088 -1.862
C 0.834 0.763 -3.398
O 1.369 -0.619 -1.228
O -0.673 0.302 0.795
C -0.242 -0.521 1.791
O 0.705 -0.257 2.484
C -1.058 -1.763 1.859
B -0.514 -2.965 0.964
O -1.048 -4.184 1.278
O 0.372 -2.899 -0.050
H -1.230 2.886 1.165
H 0.440 3.468 1.077
H -0.047 2.392 2.392
H 1.211 1.105 0.719
H -0.941 2.064 -1.233
H 0.819 2.358 -1.322
H 1.779 1.266 -3.201
H 0.097 1.452 -3.807
H 0.984 -0.070 -4.079
H -2.080 -1.553 1.540
H -1.085 -2.104 2.892
H -0.701 -4.864 0.696
H 0.748 -2.044 -0.325

Bonds of each atom but hydrogen, with their lengths:
C1: C2 1.513, H14 1.090, H15 1.089, H16 1.087
C2: C1 1.513, C3 1.516, O7 1.438, H17 1.087
C3: C2 1.516, S4 1.814, H18 1.091, H19 1.091
S4: C3 1.814, C5 1.789, O6 1.496
C5: S4 1.789, H20 1.089, H21 1.089, H22 1.086
O6: S4 1.496
O7: C2 1.438, C8 1.362
C8: O7 1.362, O9 1.203, C10 1.488
O9: C8 1.203
C10: C8 1.488, B11 1.594, H23 1.091, H24 1.088
B11: C10 1.594, O12 1.367, O13 1.348
O12: B11 1.367, H25 0.960
O13: B11 1.348, H26 0.974

Double bonds: S4=O6, C8=O9

SMILES: C[C@H](C[S@@](C)=O)OC(=O)CB(O)O